**Computed conformers (isolated molecules, atoms numbered as in the SMILES, hydrogens last, ±0.4 kJ/mol)**

**C1CC[C@@H]2C[C@@H]3OC[C@@H]3C[C@H]2C1**

| conformer | shape | ΔE (kJ/mol) |
| --- | --- | --- |
| 1 | differs in other angles | 0.00 |
| 2 | differs in other angles | 27.01 |

**C1CC[C@@H]2C[C@@H]3OC[C@H]3C[C@H]2C1**

| conformer | shape | ΔE (kJ/mol) |
| --- | --- | --- |
| 1 | C5 on C4 equatorial; C10 on C11 equatorial; C3 on C4 equatorial; O7 on C6 equatorial; C8 on C9 equatorial; C12 on C11 equatorial | 0.00 |
| 2 | differs in other angles | 25.97 |

**C1CC[C@@H]2C[C@H]3OC[C@@H]3C[C@H]2C1**

| conformer | shape | ΔE (kJ/mol) |
| --- | --- | --- |
| 1 | differs in other angles | 0.00 |
| 2 | differs in other angles | 32.32 |

**C1CC[C@H]2C[C@@H]3CO[C@@H]3C[C@H]2C1**

| conformer | shape | ΔE (kJ/mol) |
| --- | --- | --- |
| 1 | differs in other angles | 0.00 |
| 2 | differs in other angles | 6.83 |
| 3 | differs in other angles | 9.20 |
| 4 | differs in other angles | 10.27 |

**C1CC[C@@H]2C[C@@H]3SCNC[C@@H]3C[C@H]2C1**

| conformer | shape | ΔE (kJ/mol) |
| --- | --- | --- |
| 1 | differs in other angles | 0.00 |
| 2 | differs in other angles | 11.52 |
| 3 | differs in other angles | 20.67 |
| 4 | differs in other angles | 26.42 |

**C1CC[C@@H]2C[C@H]3SCNC[C@@H]3C[C@H]2C1**

| conformer | shape | ΔE (kJ/mol) |
| --- | --- | --- |
| 1 | differs in other angles | 0.00 |
| 2 | differs in other angles | 26.63 |